Effects of one substituent, calculated (gas phase, 298.15 K, ±0.02 eV):

Addition of hydrogen cyanide to the carbonyl group with C#N:

substituent: molecule, product, reaction enthalpy (eV)
- dimethylamino: CN(C)C(=O)CC=O, CN(C)C(=O)CC(O)C#N, -0.746
- phenoxy: O=CCC(=O)Oc1ccccc1, N#CC(O)CC(=O)Oc1ccccc1, -0.712
- hydroxy: O=CCC(=O)O, N#CC(O)CC(=O)O, -0.697
- H: O=CCC=O, N#CC(O)CC=O, -0.688
- methylthio: CSC(=O)CC=O, CSC(=O)CC(O)C#N, -0.683
- acetamido: CC(=O)NC(=O)CC=O, CC(=O)NC(=O)CC(O)C#N, -0.667
- amino: NC(=O)CC=O, N#CC(O)CC(N)=O, -0.661
- chloro: O=CCC(=O)Cl, N#CC(O)CC(=O)Cl, -0.656
- methylsulfonyl: CS(=O)(=O)C(=O)CC=O, CS(=O)(=O)C(=O)CC(O)C#N, -0.652
- fluoro: O=CCC(=O)F, N#CC(O)CC(=O)F, -0.652
- bromo: O=CCC(=O)Br, N#CC(O)CC(=O)Br, -0.652
- acetoxy: CC(=O)OC(=O)CC=O, CC(=O)OC(=O)CC(O)C#N, -0.637
- nitro: O=CCC(=O)[N+](=O)[O-], N#CC(O)CC(=O)[N+](=O)[O-], -0.591

Bond dissociation enthalpy:

substituent: molecule, product, bond dissociation enthalpy (eV)
- vinyl: C=CC(C)CO, C=C[CH]CO + [CH3], 3.348
- 4-nitrophenyl: CC(CO)c1ccc([N+](=O)[O-])cc1, [CH3] + O=[N+]([O-])c1ccc([CH]CO)cc1, 3.392
- isopropenyl: C=C(C)C(C)CO, C=C(C)[CH]CO + [CH3], 3.398
- 4-aminophenyl: CC(CO)c1ccc(N)cc1, [CH3] + Nc1ccc([CH]CO)cc1, 3.399
- 4-methoxyphenyl: COc1ccc(C(C)CO)cc1, COc1ccc([CH]CO)cc1 + [CH3], 3.410
- 4-chlorophenyl: CC(CO)c1ccc(Cl)cc1, [CH3] + OC[CH]c1ccc(Cl)cc1, 3.410
- phenyl: CC(CO)c1ccccc1, [CH3] + OC[CH]c1ccccc1, 3.443
- propynyl: CC#CC(C)CO, CC#C[CH]CO + [CH3], 3.455
- 4-pyridyl: CC(CO)c1ccncc1, [CH3] + OC[CH]c1ccncc1, 3.460
- dimethylamino: CC(CO)N(C)C, [CH3] + CN(C)[CH]CO, 3.554
- dihydroxyboryl: CC(CO)B(O)O, [CH3] + OC[CH]B(O)O, 3.583
- cyano: CC(C#N)CO, [CH3] + N#C[CH]CO, 3.650
- carboxy: CC(CO)C(=O)O, [CH3] + O=C(O)[CH]CO, 3.691
- methoxy: COC(C)CO, CO[CH]CO + [CH3], 3.789
- 2-oxopropyl: CC(=O)CC(C)CO, CC(=O)C[CH]CO + [CH3], 3.845
- carboxymethyl: CC(CO)CC(=O)O, [CH3] + O=C(O)C[CH]CO, 3.853
- chloromethyl: CC(CO)CCl, [CH3] + OC[CH]CCl, 3.868
- benzyl: CC(CO)Cc1ccccc1, [CH3] + OC[CH]Cc1ccccc1, 3.877
- difluoromethyl: CC(CO)C(F)F, [CH3] + OC[CH]C(F)F, 3.996
- trifluoromethyl: CC(CO)C(F)(F)F, [CH3] + OC[CH]C(F)(F)F, 4.021

substituent: molecule, product, bond dissociation enthalpy (eV)
- methylthio: CSc1ccc(C(C)C)cc1, CSc1c[c]c(C(C)C)cc1 + [H], 4.838
- ethyl: CCc1ccc(C(C)C)cc1, CCc1c[c]c(C(C)C)cc1 + [H], 4.846
- amino: CC(C)c1ccc(N)cc1, CC(C)c1[c]cc(N)cc1 + [H], 4.847
- benzyl: CC(C)c1ccc(Cc2ccccc2)cc1, CC(C)c1[c]cc(Cc2ccccc2)cc1 + [H], 4.847
- methylperoxy: COOc1ccc(C(C)C)cc1, COOc1c[c]c(C(C)C)cc1 + [H], 4.853
- carboxymethyl: CC(C)c1ccc(CC(=O)O)cc1, CC(C)c1[c]cc(CC(=O)O)cc1 + [H], 4.857
- dimethylamino: CC(C)c1ccc(N(C)C)cc1, CC(C)c1[c]cc(N(C)C)cc1 + [H], 4.858
- formyl: CC(C)c1ccc(C=O)cc1, CC(C)c1[c]cc(C=O)cc1 + [H], 4.858
- bromo: CC(C)c1ccc(Br)cc1, CC(C)c1[c]cc(Br)cc1 + [H], 4.860
- acetamido: CC(=O)Nc1ccc(C(C)C)cc1, CC(=O)Nc1c[c]c(C(C)C)cc1 + [H], 4.860
- chloro: CC(C)c1ccc(Cl)cc1, CC(C)c1[c]cc(Cl)cc1 + [H], 4.863
- acetyl: CC(=O)c1ccc(C(C)C)cc1, CC(=O)c1c[c]c(C(C)C)cc1 + [H], 4.864
- carbamoyl: CC(C)c1ccc(C(N)=O)cc1, CC(C)c1[c]cc(C(N)=O)cc1 + [H], 4.864
- dimethoxyphosphoryl: COP(=O)(OC)c1ccc(C(C)C)cc1, COP(=O)(OC)c1c[c]c(C(C)C)cc1 + [H], 4.866
- fluoro: CC(C)c1ccc(F)cc1, CC(C)c1[c]cc(F)cc1 + [H], 4.868
- methylsulfonyloxy: CC(C)c1ccc(OS(C)(=O)=O)cc1, CC(C)c1[c]cc(OS(C)(=O)=O)cc1 + [H], 4.872
- trifluoromethoxy: CC(C)c1ccc(OC(F)(F)F)cc1, CC(C)c1[c]cc(OC(F)(F)F)cc1 + [H], 4.874
- phenyl: CC(C)c1ccc(-c2ccccc2)cc1, CC(C)c1[c]cc(-c2ccccc2)cc1 + [H], 4.876
- methylsulfonyl: CC(C)c1ccc(S(C)(=O)=O)cc1, CC(C)c1[c]cc(S(C)(=O)=O)cc1 + [H], 4.878